**Isomers, computed (isolated molecules, 298.15 K, ±0.3 kcal/mol)**

C15H28ClN5O3:

isomer: enthalpy above the lowest of these (kcal/mol)
CCN(C)[C@](C[C@@H](O)CC(O)O)(N(C)C)[C@@](C)(Cl)c1ncncn1: 0.0
CCN(C)[C@](C[C@@H](O)CC(O)O)(N(C)C)[C@](C)(Cl)c1ncncn1: 0.1
CCN(C)[C@](C[C@H](O)CC(O)O)(N(C)C)[C@](C)(Cl)c1ncncn1: 0.9
CCN(C)[C@](C[C@H](O)CC(O)O)(N(C)C)[C@@](C)(Cl)c1ncncn1: 3.4

C11H10FNO4:

O=C(/C=C/CF)OCc1ccc([N+](=O)[O-])cc1: 0.0
O=C(/C=C\CF)OCc1ccc([N+](=O)[O-])cc1: 0.9

C12H14O2:

COc1ccc([C@H]2CC[C@@H]2C=O)cc1: 0.0
COc1ccc([C@H]2CC[C@H]2C=O)cc1: 0.7

C13H13F3O:

O=C1CC[C@H](c2ccccc2)C[C@@H]1C(F)(F)F: 0.0
O=C1CC[C@H](c2ccccc2)C[C@H]1C(F)(F)F: 0.6